# Reaction enthalpies from bond strengths, calculated (isolated molecules, 298.15 K, bond dissociation enthalpies in kJ/mol, from a machine-learned potential, ±2 kJ/mol)

propargylbenzene (C#CCc1ccccc1) + bromine (BrBr) -> bromoacetylene (C#CBr) + BrCc1ccccc1: ΔH 16.0 kJ/mol
  broken: C-C in propargylbenzene (C#CCc1ccccc1) 466.9, Br-Br in bromine (BrBr) 192.5
  formed: C-Br in bromoacetylene (C#CBr) 398.6, C-Br in BrCc1ccccc1 244.8